Calculated acidities of N#CC1CCCC(S)N1 (gas phase, 298.15 K, machine-learned potential, ±0.02 eV)

ion formed: atom, deprotonation enthalpy (eV)
- N#CC1CCCC([S-])N1: S, 14.847
- N#C[C-]1CCCC(S)N1: C, 15.941